Conformers of O=C(C/C=N/O)N[C@H]1NCC[C@@H]1Cl (computed, gas phase, atoms numbered as in the SMILES, hydrogens last, ±0.1 kcal/mol):

{"conformer": "1", "shape": "O1-C2-C3-C4 86°; C2-C3-C4-N5 115°; C4-N5-O6-H17 -178°; O1-C2-N7-C8 4°; C2-N7-C8-N9 173°", "delta_e_kcal_per_mol": 0.00}
{"conformer": "2", "shape": "O1-C2-C3-C4 -83°; C2-C3-C4-N5 -115°; C4-N5-O6-H17 179°; O1-C2-N7-C8 10°; C2-N7-C8-N9 168°", "delta_e_kcal_per_mol": 0.01}
{"conformer": "3", "shape": "O1-C2-C3-C4 -71°; C2-C3-C4-N5 -120°; C4-N5-O6-H17 179°; O1-C2-N7-C8 9°; C2-N7-C8-N9 169°", "delta_e_kcal_per_mol": 0.03}
{"conformer": "4", "shape": "O1-C2-C3-C4 -60°; C2-C3-C4-N5 -123°; C4-N5-O6-H17 180°; O1-C2-N7-C8 9°; C2-N7-C8-N9 168°", "delta_e_kcal_per_mol": 0.05}